# Effects of one substituent, computed (gas phase, 298.15 K, from a machine-learned potential, ±0.5 kcal/mol)

## Addition of methanol to the carbonyl group with CO

substituent: molecule; product; reaction enthalpy (kcal/mol)
H: NC(=O)CCC=O; COC(O)CCC(N)=O; -12.6
4-(trifluoromethyl)phenyl: NC(=O)CCC(=O)c1ccc(C(F)(F)F)cc1; COC(O)(CCC(N)=O)c1ccc(C(F)(F)F)cc1; -10.9
methyl: CC(=O)CCC(N)=O; COC(C)(O)CCC(N)=O; -10.0
cyclopropyl: NC(=O)CCC(=O)C1CC1; COC(O)(CCC(N)=O)C1CC1; -4.9
aminomethyl: NCC(=O)CCC(N)=O; COC(O)(CN)CCC(N)=O; -10.5
carbamoyl: NC(=O)CCC(=O)C(N)=O; COC(O)(CCC(N)=O)C(N)=O; -13.0
silyl: NC(=O)CCC(=O)[SiH3]; COC(O)([SiH3])CCC(N)=O; -7.7

## Bond dissociation enthalpy

substituent: molecule; product; bond dissociation enthalpy (kcal/mol)
methoxy: COC(Br)CCCl; CO[CH]Br + [CH2]CCl; 89.7
dihydroxyboryl: OB(O)C(Br)CCCl; OB(O)[CH]Br + [CH2]CCl; 82.9
4-(trifluoromethyl)phenyl: FC(F)(F)c1ccc(C(Br)CCCl)cc1; FC(F)(F)c1ccc([CH]Br)cc1 + [CH2]CCl; 78.2
2-oxopropyl: CC(=O)CC(Br)CCCl; CC(=O)C[CH]Br + [CH2]CCl; 89.1
methyl: CC(Br)CCCl; C[CH]Br + [CH2]CCl; 89.4
H: ClCCCBr; [CH2]CCl + [CH2]Br; 90.0

bromo: CC(Br)CCN(C)C; [CH2]C(C)Br + [CH2]N(C)C; 79.9
nitro: CC(CCN(C)C)[N+](=O)[O-]; [CH2]C(C)[N+](=O)[O-] + [CH2]N(C)C; 83.4
methoxycarbonyl: COC(=O)C(C)CCN(C)C; [CH2]C(C)C(=O)OC + [CH2]N(C)C; 83.3
methylsulfonyl: CC(CCN(C)C)S(C)(=O)=O; [CH2]C(C)S(C)(=O)=O + [CH2]N(C)C; 81.3
tert-butyl: CC(CCN(C)C)C(C)(C)C; [CH2]C(C)C(C)(C)C + [CH2]N(C)C; 79.9
dimethoxyphosphoryl: COP(=O)(OC)C(C)CCN(C)C; [CH2]C(C)P(=O)(OC)OC + [CH2]N(C)C; 81.6
aminomethyl: CC(CN)CCN(C)C; [CH2]C(C)CN + [CH2]N(C)C; 80.9
acetyl: CC(=O)C(C)CCN(C)C; [CH2]C(C)C(C)=O + [CH2]N(C)C; 84.0